Computed effects of one substituent (isolated molecules, 298.15 K, from a machine-learned potential, ±0.02 eV):

Bond dissociation enthalpy

substituent,molecule,product,bond dissociation enthalpy (eV)
acetoxy,C=CCC(O)COC(C)=O,[CH2]C=C + CC(=O)OC[CH]O,2.972
aminomethyl,C=CCC(O)CCN,[CH2]C=C + NCC[CH]O,2.989
methylsulfonyl,C=CCC(O)CS(C)(=O)=O,[CH2]C=C + CS(=O)(=O)C[CH]O,3.042
acetamido,C=CCC(O)CNC(C)=O,[CH2]C=C + CC(=O)NC[CH]O,3.062
methylthio,C=CCC(O)CSC,[CH2]C=C + CSC[CH]O,3.076
dimethylamino,C=CCC(O)CN(C)C,[CH2]C=C + CN(C)C[CH]O,3.077
amino,C=CCC(O)CN,[CH2]C=C + NC[CH]O,3.084
chloro,C=CCC(O)CCl,[CH2]C=C + O[CH]CCl,3.106
carbamoyl,C=CCC(O)CC(N)=O,[CH2]C=C + NC(=O)C[CH]O,3.114
tert-butyl,C=CCC(O)CC(C)(C)C,[CH2]C=C + CC(C)(C)C[CH]O,3.124
acetyl,C=CCC(O)CC(C)=O,[CH2]C=C + CC(=O)C[CH]O,3.129
vinyl,C=CCC(O)CC=C,[CH2]C=C + C=CC[CH]O,3.132
methoxycarbonyl,C=CCC(O)CC(=O)OC,[CH2]C=C + COC(=O)C[CH]O,3.135
cyclopropyl,C=CCC(O)CC1CC1,[CH2]C=C + O[CH]CC1CC1,3.136
trifluoromethyl,C=CCC(O)CC(F)(F)F,[CH2]C=C + O[CH]CC(F)(F)F,3.147
phenyl,C=CCC(O)Cc1ccccc1,[CH2]C=C + O[CH]Cc1ccccc1,3.171
benzyl,C=CCC(O)CCc1ccccc1,[CH2]C=C + O[CH]CCc1ccccc1,3.188
methyl,C=CCC(O)CC,[CH2]C=C + CC[CH]O,3.193
ethynyl,C#CCC(O)CC=C,C#CC[CH]O + [CH2]C=C,3.193
cyano,C=CCC(O)CC#N,[CH2]C=C + N#CC[CH]O,3.241

substituent,molecule,product,bond dissociation enthalpy (eV)
4-aminophenyl,C=CC(OC(=O)CC=O)c1ccc(N)cc1,C=C[CH]c1ccc(N)cc1 + [O]C(=O)CC=O,3.010
methoxycarbonyl,C=CC(OC(=O)CC=O)C(=O)OC,C=C[CH]C(=O)OC + [O]C(=O)CC=O,3.059
bromo,C=CC(Br)OC(=O)CC=O,C=C[CH]Br + [O]C(=O)CC=O,3.249
methylsulfonyl,C=CC(OC(=O)CC=O)S(C)(=O)=O,C=C[CH]S(C)(=O)=O + [O]C(=O)CC=O,3.266
dimethylamino,C=CC(OC(=O)CC=O)N(C)C,C=C[CH]N(C)C + [O]C(=O)CC=O,3.269
H,C=CCOC(=O)CC=O,[CH2]C=C + [O]C(=O)CC=O,3.280
fluoromethyl,C=CC(CF)OC(=O)CC=O,C=C[CH]CF + [O]C(=O)CC=O,3.309
2-oxopropyl,C=CC(CC(C)=O)OC(=O)CC=O,C=C[CH]CC(C)=O + [O]C(=O)CC=O,3.366
hydroxy,C=CC(O)OC(=O)CC=O,C=C[CH]O + [O]C(=O)CC=O,3.423

Deprotonation enthalpy

substituent,molecule,product,deprotonation enthalpy (eV)
4-pyridyl,O=C(O)CSC(=O)Cc1ccncc1,O=C(O)CSC(=O)[CH-]c1ccncc1,13.885
4-fluorophenyl,O=C(O)CSC(=O)Cc1ccc(F)cc1,O=C(O)CSC(=O)[CH-]c1ccc(F)cc1,14.075
trifluoromethyl,O=C(O)CSC(=O)CC(F)(F)F,O=C(O)CSC(=O)[CH-]C(F)(F)F,14.091
cyanomethyl,N#CCCC(=O)SCC(=O)O,N#CC[CH-]C(=O)SCC(=O)O,14.226
acetoxy,CC(=O)OCC(=O)SCC(=O)O,CC(=O)O[CH-]C(=O)SCC(=O)O,14.545
methoxy,COCC(=O)SCC(=O)O,CO[CH-]C(=O)SCC(=O)O,14.633
tert-butyl,CC(C)(C)CC(=O)SCC(=O)O,CC(C)(C)[CH-]C(=O)SCC(=O)O,14.652
H,CC(=O)SCC(=O)O,[CH2-]C(=O)SCC(=O)O,14.703